Isomers, computed (gas phase, 298.15 K)

**C13H13NO2 (±0.011 eV)**

isomer: ΔH relative to the lowest isomer listed (eV)
- N#Cc1ccc(/C=C/C(=O)CCCO)cc1: 0.000
- N#Cc1ccc(/C=C\C(=O)CCCO)cc1: 0.109

**C12H12N6O4 (±0.04 eV)**

- N/C(=N\O)c1cccc(C(=O)O[C@@H](N)c2cnnc(O)n2)c1: 0.000
- CN(CCC(=O)c1ncno1)COc1noc2ncncc12: 1.970
- CN(C)c1nnc(C(=O)[C@@H]2[C@@H](/C=N\O)[C@H]2C(=O)O)c(C#N)n1: 1.971

**C9H6Cl2O (±0.02 eV)**

- O=C=C(CCl)c1ccc(Cl)cc1: 0.000
- O=C=C(Cl)Cc1ccc(Cl)cc1: 0.367

**C6H11NO3S (±0.009 eV)**

- CCCC(=O)/N=C\S(C)(=O)=O: 0.000
- CCCC(=O)/N=C/S(C)(=O)=O: 0.033